# Computed proton affinities (isolated molecules, 298.15 K, from a machine-learned potential, ±0.6 kcal/mol)

## CC(C)(C)C1CC(=O)N(CO)C1

ion formed: atom; proton affinity (kcal/mol)
CC(C)(C)C1CC(=[OH+])N(CO)C1: O; 217.9

## CC(C)(C)C1CC(=O)N(Cc2ccccc2)C1

CC(C)(C)C1CC(=[OH+])N(Cc2ccccc2)C1: O; 223.2